# Proton affinities of C=Cc1ccc(S(C)(=O)=O)cc1C(N)=O, calculated (isolated molecules, 298.15 K, machine-learned potential, ±0.6 kcal/mol)

ion formed	atom	proton affinity (kcal/mol)
C=Cc1ccc(S(C)(=O)=O)cc1C(N)=[OH+]	O	211.3
C=Cc1ccc(S(C)(=O)=[OH+])cc1C(N)=O	O	199.0